**Calculated bonds broken and formed (gas phase, 298.15 K, bond dissociation enthalpies in kcal/mol, machine-learned potential, ±0.6 kcal/mol)**

C=C(COC=CC(F)(F)F)c1ccco1 + Br (hydrogen bromide) -> C=C(Br)c1ccco1 + COC=CC(F)(F)F; broken C-C in C=C(COC=CC(F)(F)F)c1ccco1 93.8, Br-H in Br (hydrogen bromide) 87.2; formed C-Br in C=C(Br)c1ccco1 73.4, C-H in COC=CC(F)(F)F 99.5; ΔH 181.0 - 172.9 = 8.1 kcal/mol

C=C(COC=CC(N)=O)C(N)=O + N (ammonia) -> C=C(N)C(N)=O + COC=CC(N)=O; broken C-C in C=C(COC=CC(N)=O)C(N)=O 99.2, N-H in N (ammonia) 107.2; formed C-N in C=C(N)C(N)=O 103.9, C-H in COC=CC(N)=O 99.1; ΔH 206.4 - 203.0 = 3.4 kcal/mol

C=C(COC=CC1CO1)N(C)C + O (water) -> OC1CO1 (hydroxyoxirane) + C=COCC(=C)N(C)C; broken C-C in C=C(COC=CC1CO1)N(C)C 109.8, O-H in O (water) 118.6; formed C-O in OC1CO1 (hydroxyoxirane) 105.5, C-H in C=COCC(=C)N(C)C 114.1; ΔH 228.4 - 219.6 = 8.8 kcal/mol